Calculated electron affinities of radicals (isolated molecules, 298.15 K, machine-learned potential, ±0.5 kcal/mol)

| radical | anion | electron affinity (kcal/mol) |
| --- | --- | --- |
| [CH2]C(=O)C1CCN(S)C1 | [CH2-]C(=O)C1CCN(S)C1 | 50.5 |
| CC(=O)[C]1CCN(S)C1 | CC(=O)[C-]1CCN(S)C1 | 40.8 |
| CC(=O)C1CCN([S])C1 | CC(=O)C1CCN([S-])C1 | 36.9 |